Calculated heats of reaction (isolated molecules, 298.15 K, machine-learned potential, ±2 kJ/mol)

reaction: type; ΔH (kJ/mol); Gibbs energy of reaction (kJ/mol)
- CC(N=O)c1cccs1 + ClCl (chlorine) → O=NC(CCl)c1cccs1 + Cl (hydrogen chloride): chlorination of a saturated carbon; -110; -108
- CC(N=O)c1cccs1 + ClCl (chlorine) → CC(N=O)c1ccc(Cl)s1 + Cl (hydrogen chloride): chlorination of the aromatic ring; -105; -104
- CC(O)N=O + ClCl (chlorine) → CC(O)(Cl)N=O + Cl (hydrogen chloride): chlorination of a saturated carbon; -134; -131
- CC(O)N=O → C=CN=O + O (water): loss of water; 62; 16